**Enthalpies of isomers, computed (isolated molecules, 298.15 K)**

**C7H9FO (±0.8 kJ/mol)**

isomer,relative enthalpy (kJ/mol)
C#C[C@H]1CCC[C@@H](F)O1,0
C#C[C@H]1CCC[C@H](F)O1,1

**C7H11N3O2 (±2 kJ/mol)**

isomer,relative enthalpy (kJ/mol)
CC(C)(C)OC(=O)n1cncn1,0
CC(=O)Oc1c[nH]c(N(C)C)n1,25
CC(=O)N[C@H]1CN(C#N)CCO1,66
CC(=O)N[C@](N)(C#N)C[C@H]1CO1,108
CC(=O)ON1CCN(C#N)CC1,199
CC(C)(C)c1cc([N+](=O)[O-])n[nH]1,305

**C14H14F2N2 (±3 kJ/mol)**

isomer,relative enthalpy (kJ/mol)
CN(c1ccccc1)c1c(N)cccc1C(F)F,0
Cc1cc(C(F)F)ccc1[C@H](C)c1cccnn1,78

**C15H20Br2O2S2 (±1.3 kJ/mol)**

isomer,relative enthalpy (kJ/mol)
Cc1cc(C)c(Br)c(O[C@]2(CCO)C[C@@H](Br)SCS2)c1C,0
Cc1cc(C)c(Br)c(O[C@]2(CCO)C[C@H](Br)SCS2)c1C,8

**C8H15N3 (±2 kJ/mol)**

isomer,relative enthalpy (kJ/mol)
CC(C)c1cc(N(C)C)[nH]n1,0
CC(C)N1CCN(C#N)CC1,15
CN(C)c1ccc(N(C)C)[nH]1,41
C#CN1CCN(N(C)C)CC1,285

**C14H22N3O3PS3 (±1.4 kJ/mol)**

isomer,relative enthalpy (kJ/mol)
C[C@H]1N[C@H](S)C[C@H](C#N)[C@@]1(CSc1cocn1)[P@](C)CS(C)(=O)=O,0
C[C@H]1N[C@@H](S)C[C@H](C#N)[C@]1(CSc1cocn1)[P@@](C)CS(C)(=O)=O,0
C[C@H]1N[C@H](S)C[C@H](C#N)[C@]1(CSc1cocn1)[P@](C)CS(C)(=O)=O,10
C[C@H]1N[C@H](S)C[C@@H](C#N)[C@@]1(CSc1cocn1)[P@](C)CS(C)(=O)=O,10

**C6H10N4OS (±2 kJ/mol)**

isomer,relative enthalpy (kJ/mol)
CC(=O)NCN(C)c1ncsn1,0
CC(=O)CC[C@H](N)c1nnns1,154
CSc1cc(NN)ncc1NO,283

**C8H16N2Si (±0.9 kJ/mol)**

isomer,relative enthalpy (kJ/mol)
C/N=C(/CC#N)C[Si](C)(C)C,0
C/N=C(\CC#N)C[Si](C)(C)C,7